**Enthalpies of isomers of C12H18BrFN2O, computed (isolated molecules, 298.15 K, ±0.3 kcal/mol)**

{"isomer": "OCC[C@H]1CCC[C@@](F)(Cc2ncc(Br)[nH]2)C1", "relative_enthalpy_kcal_per_mol": 0.0}
{"isomer": "OCC[C@H]1CCC[C@](F)(Cc2ncc(Br)[nH]2)C1", "relative_enthalpy_kcal_per_mol": 0.5}